Acidities (calculated, isolated molecules, 298.15 K, ±2 kJ/mol)

O=C(C=CCF)CS

| ion formed | atom | deprotonation enthalpy (kJ/mol) |
| --- | --- | --- |
| O=C(C=CCF)C[S-] | S | 1418.3 |
| O=C(C=CCF)[CH-]S | C | 1445.4 |

NCc1csc(-c2ccccc2)n1

| ion formed | atom | deprotonation enthalpy (kJ/mol) |
| --- | --- | --- |
| [NH-]Cc1csc(-c2ccccc2)n1 | N | 1617.3 |

CC(=O)NCC(=O)CC(N)=O

| ion formed | atom | deprotonation enthalpy (kJ/mol) |
| --- | --- | --- |
| CC(=O)NCC(=O)[CH-]C(N)=O | C | 1380.7 |
| CC(=O)N[CH-]C(=O)CC(N)=O | C | 1412.7 |
| CC(=O)NCC(=O)CC([NH-])=O | N | 1420.2 |
| CC(=O)[N-]CC(=O)CC(N)=O | N | 1434.7 |